Computed geometry (gas phase, Å, at the energy minimum)

24
C10H12O2
H -1.2167 -1.2300 0.7858
C 1.8953 -1.3735 -2.6756
H 2.4726 -2.0141 -3.3268
C -0.3893 1.1603 -0.0483
C 1.7895 0.4014 -1.0501
H 0.0072 -2.2215 -3.2419
C 2.5334 -0.4226 -1.8855
H 2.2910 1.1449 -0.4429
O -2.3284 -0.1363 2.1129
C -0.2916 0.6768 1.3935
H -1.6352 0.6135 3.8963
H 0.7556 0.5807 1.6861
H 3.6087 -0.3198 -1.9244
H -2.8357 1.6202 3.0095
H -0.0205 2.1859 -0.0796
C 0.5116 -1.4905 -2.6258
C 0.3991 0.2915 -0.9879
O -0.9317 1.6292 2.2480
C -1.0677 -0.6137 1.6671
H -1.4423 1.1798 -0.3321
H -1.3073 -0.7532 -1.7582
C -0.2287 -0.6632 -1.7869
H -0.5882 -1.2036 2.4537
C -1.9806 0.9577 2.9130

Structure: c1ccc(C[C@@H]2COCO2)cc1

41
C10H17N10O2PS
N -1.6241 1.7936 1.6238
H 2.5029 1.1191 -2.7259
H 2.7609 2.8496 -3.0253
O -1.5013 -2.2960 -1.3437
C -1.7061 2.9384 5.2443
H -2.2071 3.5421 6.0019
N 2.7769 -1.0353 -0.9000
H -2.3700 -5.8549 -5.3317
H -0.6286 3.0660 5.3290
C 1.9038 -0.1934 -0.3815
C -1.4905 5.0885 3.4851
H 2.4308 1.8784 2.1318
H -1.9697 1.8960 5.4126
H -1.9815 5.7713 4.1792
N -2.4628 -5.1905 -4.5747
N 2.0685 -2.0821 -1.4295
H -0.4325 5.0165 3.7300
H 3.3955 1.0367 0.3195
N -0.5652 1.2464 1.0823
N 1.8011 1.3250 1.5721
C 0.4959 1.7091 1.7865
C -1.2024 -4.9602 -3.9635
S 1.9248 2.5310 -0.8522
H -1.9274 -4.5815 -1.8758
N 0.6454 -0.6441 -0.5647
C -0.3714 -2.6432 -1.5764
H -0.1998 -0.1867 -0.2297
P -2.3283 3.4726 3.6141
C -1.0784 -4.6414 -2.5406
H -0.4781 -4.4852 -4.6107
N -0.6615 -5.9492 -2.9886
H -1.6102 5.4836 2.4781
C 2.3126 1.1017 0.2318
H -3.1095 -5.5889 -3.9074
N -1.1964 2.5454 2.6192
C 0.7987 -1.8263 -1.2112
N 0.1388 2.5335 2.7585
O -0.0154 -3.7851 -2.1727
H 0.3513 -5.9832 -3.0383
H 3.9316 1.9362 -2.0535
C 2.8789 2.0467 -2.3021

Structure: CS[C@@H](Nc1nnn(P(C)C)n1)c1nnc(C(=O)O[C@@H]2N[C@H]2N)[nH]1

21
C6H12BrNO
H 2.1642 1.2885 0.7426
H 0.8355 1.5691 -1.3265
O 0.8369 -0.9251 1.6062
N -2.8596 0.3487 0.0697
C 0.8455 0.6035 -0.8190
H -3.0197 -0.6472 0.1608
C -0.3305 -0.7881 0.9023
H -3.6828 0.7249 -0.3790
H -1.1470 -0.8437 1.6117
H 2.9972 0.4601 -0.5707
H 2.8419 -0.9341 1.5327
C 2.0943 0.4546 0.0412
Br -0.6520 -2.4251 -0.2391
C -0.3993 0.4671 0.0469
H -1.7340 1.5999 -1.1533
H -0.4030 1.2730 0.7905
H 2.0540 -1.7017 0.1419
C 2.0282 -0.8433 0.8187
H -1.6208 -0.0930 -1.6229
C -1.6812 0.5825 -0.7641
H 0.8320 -0.1705 -1.5907

Structure: NC[C@@H]1CCCO[C@@H]1Br

33
C8H12BN7O4S
C -2.7504 0.2782 0.2716
N -2.2785 -0.9523 0.6150
C -2.8184 -1.1288 -1.4295
H -4.4162 1.3823 -3.6761
N 0.7356 -1.1017 2.6795
H -1.9200 -0.7848 2.6526
O 3.0737 0.9165 -1.6097
S 4.1364 0.5747 1.4593
H -2.9849 -1.6009 -2.3804
H 2.6538 -0.8534 3.4087
H -1.5464 -2.3479 1.9295
N -4.4486 0.7208 -2.9150
H 4.6134 0.0935 -0.6512
H -4.0793 1.9360 -1.3206
C 1.9967 -0.6922 2.5651
C 1.5950 0.1132 0.3507
N 4.9724 -0.1340 0.2686
O 4.0379 1.9572 1.1407
N -2.2908 -1.8090 -0.4141
O 4.7005 0.1169 2.6857
H -2.7813 1.0889 0.9787
C -0.0514 -0.8570 1.6306
C -1.4977 -1.2722 1.7742
C -3.1219 0.1959 -1.0538
H -5.4104 0.6252 -2.6076
H -0.0671 0.7292 -1.3899
H 3.0421 1.2951 -2.4919
N 0.3157 -0.2847 0.4918
O 0.7389 1.0133 -1.8439
B 1.8247 0.7323 -1.1004
N -3.6239 1.2211 -1.8709
H 5.1721 -1.1083 0.4347
C 2.4787 -0.0633 1.4181

Structure: NNc1cnn(Cc2ncc(S(N)(=O)=O)c(B(O)O)n2)c1

18
C5H7N3O2S
H 3.4871 -1.6490 -0.2772
C -1.3860 1.1723 -0.2190
O 1.5926 -1.0121 -2.0093
O -1.2870 0.2304 2.0131
H -2.5301 1.8164 1.4423
H -0.8030 2.1357 1.5997
S -0.6067 0.4976 -2.4946
C -1.5373 1.4116 1.2494
H 2.2373 -2.8626 -0.0367
N 0.5764 -0.2915 -0.1353
H 0.4544 -0.3682 0.8638
N -1.9543 1.4897 -2.3443
C 1.5351 -1.0164 -0.7949
C -0.3993 0.4157 -0.8095
N -2.2366 1.7458 -1.1113
C 2.4718 -1.8055 0.0753
H 2.4012 -1.5334 1.1254
H -2.0154 -0.3765 1.8632

Structure: CC(=O)Nc1snnc1CO

19
C8H8O3
C 2.7119 1.5684 -0.2954
O 3.5122 0.4145 -0.4509
O 1.2206 -0.6350 0.7302
H -3.5899 -2.3614 1.6514
C 0.4156 0.7628 -1.0248
C -1.0665 -0.7249 0.3559
H 3.3382 2.4160 -0.5624
C -2.9051 -1.7362 1.1077
O -2.1263 -0.2378 -0.3557
H -4.1581 -0.5874 -0.3450
H -0.8613 -2.1818 1.9496
C -1.4945 -1.6468 1.2650
H 2.4021 1.6883 0.7468
H 1.4805 2.2384 -2.0182
C 1.4904 1.5512 -1.1804
H -0.4173 0.8519 -1.7075
C 0.2769 -0.2213 0.0649
H 2.9984 -0.2959 -0.0473
C -3.2278 -0.8630 0.1162

Structure: O=C(/C=C\CO)c1ccco1